Reaction energies, computed (isolated molecules, 298.15 K, ±2 kJ/mol):

{"reaction": "CSC1C=CCO1 + water (O) -> CSC1CC(O)CO1", "type": "reverse of the loss of water", "delta_h_kj_per_mol": -47, "gibbs_energy_of_reaction_kj_per_mol": 1}
{"reaction": "CSC1(Cl)CC(O)CO1 + hydrogen chloride (Cl) -> CSC1CC(O)CO1 + chlorine (ClCl)", "type": "reverse of the chlorination of a saturated carbon", "delta_h_kj_per_mol": 131, "gibbs_energy_of_reaction_kj_per_mol": 126}
{"reaction": "CS(=O)C1CC(O)CO1 + water (O) -> CSC1CC(O)CO1 + hydrogen peroxide (OO)", "type": "reverse of the oxidation of the sulfur atom with hydrogen peroxide", "delta_h_kj_per_mol": 227, "gibbs_energy_of_reaction_kj_per_mol": 218}
{"reaction": "CSC1CC(=O)CO1 + hydrogen ([H][H]) -> CSC1CC(O)CO1", "type": "reverse of the loss of hydrogen from the alcohol", "delta_h_kj_per_mol": -65, "gibbs_energy_of_reaction_kj_per_mol": -28}